**Computed tautomeric equilibria (gas phase, 298.15 K, machine-learned potential, ±0.8 kcal/mol)**

tautomer A                              tautomer B                              ΔH (A to B) (kcal/mol)  ΔG (A to B) (kcal/mol)
C#CCC(=O)C=CC(O)c1ccc([N+](=O)[O-])cc1  C#CC=C(O)C=CC(O)c1ccc([N+](=O)[O-])cc1  1.8                     1.4